Proton affinities of C#Cc1cc(C#N)cc(SC)n1 (computed, isolated molecules, 298.15 K, ±0.5 kcal/mol):

| ion formed | atom | proton affinity (kcal/mol) |
| --- | --- | --- |
| C#Cc1cc(C#N)cc(SC)[nH+]1 | N | 214.2 |
| C#Cc1cc(C#N)cc([SH+]C)n1 | S | 189.9 |
| C#Cc1cc(C#[NH+])cc(SC)n1 | N | 188.2 |